## Calculated acidities (isolated molecules, 298.15 K, ±0.5 kcal/mol)

### C=CC1CNCC1Br

ion formed: atom | deprotonation enthalpy (kcal/mol)
C=CC1C[N-]CC1Br: N | 375.3

### C=C(CO)n1ccnc1

C=C(C[O-])n1ccnc1: O | 359.3

### CNC(=O)CS(C)(=O)=O

CNC(=O)[CH-]S(C)(=O)=O: C | 344.4
C[N-]C(=O)CS(C)(=O)=O: N | 346.7
[CH2-]S(=O)(=O)CC(=O)NC: C | 357.3